## Bond dissociation enthalpies of NCC(=O)CS, computed (isolated molecules, 298.15 K, ±0.018 eV)

bond  radicals formed       bond dissociation enthalpy (eV)
N-H   [NH]CC(=O)CS + [H]    4.365
S-H   NCC(=O)C[S] + [H]     3.808
C-H   NCC(=O)[CH]S + [H]    3.546
C-N   [NH2] + [CH2]C(=O)CS  3.491
C-C   [CH2]N + O=[C]CS      3.365
C-C   NC[C]=O + [CH2]S      3.321
C-H   N[CH]C(=O)CS + [H]    3.292
C-S   [CH2]C(=O)CN + [SH]   2.965